Electron affinities of radicals (calculated, gas phase, 298.15 K, ±2 kJ/mol)

radical	anion	electron affinity (kJ/mol)
C[N]C1CCCOC1	C[N-]C1CCCOC1	87.1
CC[C](N)C(=O)NCC#N	CC[C-](N)C(=O)NCC#N	131.9
CCC(N)C(=O)N[CH]C#N	CCC(N)C(=O)N[CH-]C#N	148.1
CCC(N)C(=O)[N]CC#N	CCC(N)C(=O)[N-]CC#N	346.4